Computed conformers (isolated molecules, atoms numbered as in the SMILES, hydrogens last, ±0.1 kcal/mol)

**O=C(NC1CC1)[C@@H]1CSC[C@@H]2C[C@H]21**

conformer: shape | relative energy (kcal/mol)
1: O1-C2-N3-C4 2°; C2-N3-C4-C5 -139°; O1-C2-C7-C8 -36°; C2 on C7 equatorial; C12 on C11 equatorial; C12 on C13 equatorial | 0.00
2: O1-C2-N3-C4 5°; C2-N3-C4-C5 -143°; O1-C2-C7-C8 50°; C2 on C7 equatorial; C12 on C11 equatorial; C12 on C13 equatorial | 0.64
3: O1-C2-N3-C4 168°; C2-N3-C4-C5 82°; O1-C2-C7-C8 18°; C2 on C7 equatorial; C12 on C11 equatorial; C12 on C13 equatorial | 1.21
4: O1-C2-N3-C4 -6°; C2-N3-C4-C5 150°; O1-C2-C7-C8 -137° | 1.43
5: O1-C2-N3-C4 3°; C2-N3-C4-C5 -74°; O1-C2-C7-C8 -129° | 1.43

**O=C(NC1CC1)[C@@H]1CSC[C@H]2C[C@H]21**

1: O1-C2-N3-C4 0°; C2-N3-C4-C5 144°; O1-C2-C7-C8 -127° | 0.00
2: O1-C2-N3-C4 -5°; C2-N3-C4-C5 77°; O1-C2-C7-C8 -23° | 0.48
3: O1-C2-N3-C4 3°; C2-N3-C4-C5 -140°; O1-C2-C7-C8 72° | 0.69
4: O1-C2-N3-C4 169°; C2-N3-C4-C5 149°; O1-C2-C7-C8 28° | 1.28
5: O1-C2-N3-C4 -174°; C2-N3-C4-C5 -79°; O1-C2-C7-C8 86° | 1.47

**O=C(NC1CC1)c1ccccn1**

1: O1-C2-N3-C4 3°; C2-N3-C4-C5 -74°; O1-C2-C7-C8 2° | 0.00
2: O1-C2-N3-C4 0°; C2-N3-C4-C5 37°; O1-C2-C7-C8 0° | 1.74
3: O1-C2-N3-C4 170°; C2-N3-C4-C5 -61°; O1-C2-C7-C8 -30° | 6.34

**O=C(NC1CC1)c1cnccn1**

1: O1-C2-N3-C4 3°; C2-N3-C4-C5 -146°; O1-C2-C7-C8 0° | 0.00
2: O1-C2-N3-C4 -172°; C2-N3-C4-C5 62°; O1-C2-C7-C8 31° | 5.73
3: O1-C2-N3-C4 170°; C2-N3-C4-C5 165°; O1-C2-C7-C8 -16° | 7.42

**O=C(NC1CC1)c1nnno1**

1: O1-C2-N3-C4 2°; C2-N3-C4-C5 -140°; O1-C2-C7-N8 -177° | 0.00
2: O1-C2-N3-C4 0°; C2-N3-C4-C5 -36°; O1-C2-C7-N8 180° | 1.96
3: O1-C2-N3-C4 -2°; C2-N3-C4-C5 141°; O1-C2-C7-N8 -1° | 2.94
4: O1-C2-N3-C4 -177°; C2-N3-C4-C5 67°; O1-C2-C7-N8 -138° | 3.67
5: O1-C2-N3-C4 0°; C2-N3-C4-C5 -37°; O1-C2-C7-N8 0° | 4.99

**O=C(N[C@@H]1C[C@H]1CS)c1cn[nH]c1/C=N/O**

1: O1-C2-N3-C4 -4°; C2-N3-C4-C5 151°; C5-C6-C7-S8 158°; C6-C7-S8-H24 -40°; O1-C2-C9-C10 -177° | 0.00
2: O1-C2-N3-C4 -4°; C2-N3-C4-C5 152°; C5-C6-C7-S8 158°; C6-C7-S8-H24 -39°; O1-C2-C9-C10 176° | 0.06
3: O1-C2-N3-C4 -5°; C2-N3-C4-C5 147°; C5-C6-C7-S8 39°; C6-C7-S8-H24 79°; O1-C2-C9-C10 -167° | 1.78
4: O1-C2-N3-C4 -2°; C2-N3-C4-C5 153°; C5-C6-C7-S8 158°; C6-C7-S8-H24 -39°; O1-C2-C9-C10 -2°; hydrogen bond N3-H···N15 1.94 Å | 1.84
5: O1-C2-N3-C4 -4°; C2-N3-C4-C5 142°; C5-C6-C7-S8 -80°; C6-C7-S8-H24 -172°; O1-C2-C9-C10 -174° | 2.07